Conformers, calculated (gas phase, atoms numbered as in the SMILES, hydrogens last, machine-learned potential, ±0.1 kcal/mol):

O=C(Nc1c[nH]c(Cl)c1)[C@@H](c1cnncn1)[C@@H](Cl)Cc1nc[nH]n1

| conformer | shape | relative energy (kcal/mol) |
| --- | --- | --- |
| 1 | O1-C2-N3-C4 -4°; C2-N3-C4-C5 -172°; O1-C2-C10-C11 -36°; C2-C10-C11-C12 41°; C2-C10-C17-Cl18 -62°; hydrogen bond N3-H···N21 2.01 Å | 0.00 |
| 2 | O1-C2-N3-C4 0°; C2-N3-C4-C5 1°; O1-C2-C10-C11 97°; C2-C10-C11-C12 -3°; C2-C10-C17-Cl18 -75° | 1.72 |
| 3 | O1-C2-N3-C4 0°; C2-N3-C4-C5 2°; O1-C2-C10-C11 118°; C2-C10-C11-C12 -110°; C2-C10-C17-Cl18 50°; hydrogen bond N3-H···N16 2.24 Å | 2.33 |
| 4 | O1-C2-N3-C4 1°; C2-N3-C4-C5 177°; O1-C2-C10-C11 154°; C2-C10-C11-C12 -135°; C2-C10-C17-Cl18 168°; hydrogen bond N3-H···N16 1.96 Å | 2.36 |
| 5 | O1-C2-N3-C4 1°; C2-N3-C4-C5 -2°; O1-C2-C10-C11 92°; C2-C10-C11-C12 1°; C2-C10-C17-Cl18 -74° | 2.55 |

CN[C@@H]1[C@H]2[C@@H](CCCC[C@@]2(C=O)[C@@H](O)[N+](=O)[O-])CCC[C@H]1Br

| conformer | shape | relative energy (kcal/mol) |
| --- | --- | --- |
| 1 | C1-N2-C3-C4 -154°; C9-C10-C11-O12 141°; C9-C10-C13-O14 -160°; C10-C13-O14-H40 44°; C10-C13-N15-O16 -54°; hydrogen bond O14-H···O12 1.81 Å | 0.00 |
| 2 | C1-N2-C3-C4 -101°; C9-C10-C11-O12 95°; C9-C10-C13-O14 -142°; C10-C13-O14-H40 48°; C10-C13-N15-O16 91°; hydrogen bond O14-H···O12 1.81 Å | 0.90 |
| 3 | C1-N2-C3-C4 -163°; C9-C10-C11-O12 -113°; C9-C10-C13-O14 -154°; C10-C13-O14-H40 -36°; C10-C13-N15-O16 101°; hydrogen bond N2-H···O12 2.15 Å; hydrogen bond O14-H···N2 1.66 Å | 1.21 |
| 4 | C1-N2-C3-C4 83°; C9-C10-C11-O12 30°; C9-C10-C13-O14 52°; C10-C13-O14-H40 25°; C10-C13-N15-O16 66°; hydrogen bond O14-H···N2 1.72 Å | 1.50 |
| 5 | C1-N2-C3-C4 -171°; C9-C10-C11-O12 -87°; C9-C10-C13-O14 -147°; C10-C13-O14-H40 -68°; C10-C13-N15-O16 116°; hydrogen bond O14-H···N2 1.72 Å | 1.77 |

CN[C@@H]1[C@H]2[C@@H](CCCC[C@@]2(C=O)[C@H](O)[N+](=O)[O-])CCC[C@@H]1Br

| conformer | shape | relative energy (kcal/mol) |
| --- | --- | --- |
| 1 | C1-N2-C3-C4 -145°; C9-C10-C11-O12 -126°; C9-C10-C13-O14 73°; C10-C13-O14-H40 82°; C10-C13-N15-O16 -77°; hydrogen bond O14-H···N2 1.79 Å | 0.00 |
| 2 | C1-N2-C3-C4 -176°; C9-C10-C11-O12 -98°; C9-C10-C13-O14 -173°; C10-C13-O14-H40 -56°; C10-C13-N15-O16 -103°; hydrogen bond O14-H···N2 1.63 Å | 3.09 |
| 3 | C1-N2-C3-C4 -89°; C9-C10-C11-O12 150°; C9-C10-C13-O14 69°; C10-C13-O14-H40 -161°; C10-C13-N15-O16 -30°; hydrogen bond O14-H···O17 2.03 Å | 6.87 |
| 4 | C1-N2-C3-C4 -163°; C9-C10-C11-O12 31°; C9-C10-C13-O14 -159°; C10-C13-O14-H40 -166°; C10-C13-N15-O16 -31°; hydrogen bond O14-H···O17 2.03 Å | 7.62 |
| 5 | C1-N2-C3-C4 -171°; C9-C10-C11-O12 -42°; C9-C10-C13-O14 73°; C10-C13-O14-H40 -136°; C10-C13-N15-O16 130°; hydrogen bond O14-H···O16 1.91 Å | 8.01 |